Calculated forces (±0.009 eV/Å), one bond to hydrogen stretched or pressed. Atoms in the order of the SMILES, hydrogens last

molecule                  bond     relaxed length (Å)  length (Å)  force on H, away from its neighbour (eV/Å)  energy above the relaxed shape (eV)
COC(=O)COCOCCO            C1–H12   1.086               0.999       3.767                                       0.150
CSCCc1ccc(C#N)cc1         C11–H22  1.081               1.297       -4.223                                      0.558
CSCC(=O)CO                C3–H12   1.090               1.002       3.736                                       0.150
C=C(C)CCN=O               C5–H15   1.093               0.961       6.242                                       0.357
CP(C)COCOCN               C1–H11   1.090               1.307       -3.955                                      0.526
C=CO[C@H](/C=C/C#N)C(F)F  C4–H15   1.094               1.313       -3.790                                      0.510